Calculated effects of one substituent (isolated molecules, 298.15 K, ±2 kJ/mol)

**Bond dissociation enthalpy**

| substituent | molecule | product | bond dissociation enthalpy (kJ/mol) |
| --- | --- | --- | --- |
| cyano | N#CCC#CCC=O | [CH2]C#N + [C]#CCC=O | 477.5 |
| acetyl | CC(=O)CC#CCC=O | [CH2]C(C)=O + [C]#CCC=O | 495.2 |
| formyl | O=CCC#CCC=O | [CH2]C=O + [C]#CCC=O | 488.0 |
| mercapto | O=CCC#CCS | [C]#CCC=O + [CH2]S | 489.5 |
| H | CC#CCC=O | [CH3] + [C]#CCC=O | 528.2 |
| amino | NCC#CCC=O | [CH2]N + [C]#CCC=O | 490.0 |
| ethynyl | C#CCC#CCC=O | C#C[CH2] + [C]#CCC=O | 464.8 |
| isopropyl | CC(C)CC#CCC=O | [CH2]C(C)C + [C]#CCC=O | 527.5 |

| substituent | molecule | product | bond dissociation enthalpy (kJ/mol) |
| --- | --- | --- | --- |
| mercapto | SCCCCc1ccccc1 | [CH2]CS + [CH2]Cc1ccccc1 | 372.0 |
| methylsulfonyl | CS(=O)(=O)CCCCc1ccccc1 | [CH2]CS(C)(=O)=O + [CH2]Cc1ccccc1 | 375.0 |
| hydroxymethyl | OCCCCCc1ccccc1 | [CH2]CCO + [CH2]Cc1ccccc1 | 374.2 |
| carboxy | O=C(O)CCCCc1ccccc1 | [CH2]CC(=O)O + [CH2]Cc1ccccc1 | 376.5 |
| carbamoyl | NC(=O)CCCCc1ccccc1 | [CH2]CC(N)=O + [CH2]Cc1ccccc1 | 377.4 |
| acetyl | CC(=O)CCCCc1ccccc1 | [CH2]CC(C)=O + [CH2]Cc1ccccc1 | 377.3 |
| aminomethyl | NCCCCCc1ccccc1 | [CH2]CCN + [CH2]Cc1ccccc1 | 374.2 |
| cyano | N#CCCCCc1ccccc1 | [CH2]CC#N + [CH2]Cc1ccccc1 | 383.1 |

**Proton affinity**

| substituent | molecule | product | proton affinity (kJ/mol) |
| --- | --- | --- | --- |
| cyclopropyl | NC(C(=O)NC[N+](=O)[O-])C1CC1 | NC(C(=[OH+])NC[N+](=O)[O-])C1CC1 | 892.5 |
| cyano | N#CC(N)C(=O)NC[N+](=O)[O-] | N#CC(N)C(=[OH+])NC[N+](=O)[O-] | 820.1 |
| carboxy | NC(C(=O)O)C(=O)NC[N+](=O)[O-] | NC(C(=O)O)C(=[OH+])NC[N+](=O)[O-] | 852.0 |
| vinyl | C=CC(N)C(=O)NC[N+](=O)[O-] | C=CC(N)C(=[OH+])NC[N+](=O)[O-] | 875.4 |
| H | NCC(=O)NC[N+](=O)[O-] | NCC(=[OH+])NC[N+](=O)[O-] | 867.2 |
| dimethylamino | CN(C)C(N)C(=O)NC[N+](=O)[O-] | CN(C)C(N)C(=[OH+])NC[N+](=O)[O-] | 891.3 |
| trifluoromethyl | NC(C(=O)NC[N+](=O)[O-])C(F)(F)F | NC(C(=[OH+])NC[N+](=O)[O-])C(F)(F)F | 840.7 |
| chloro | NC(Cl)C(=O)NC[N+](=O)[O-] | NC(Cl)C(=[OH+])NC[N+](=O)[O-] | 841.7 |